## Geometry and vibrations, computed (isolated molecules, Å, at the energy minimum)

### CC(C)=N, C3H7N

Frequencies (harmonic, cm-1): 121, 180, 381, 462, 509, 819, 832, 941, 1048, 1090, 1113, 1140, 1364, 1410, 1434, 1477, 1481, 1490, 1499, 1709, 3035, 3040, 3100, 3106, 3134, 3158, 3441
Zero-point energy: 254.3 kJ/mol
Entropy at 298.15 K (vibrations below 60 cm^-1 counted as 60): 296.9 J/(mol K)
Rotational constants (GHz): 9.780, 8.559, 4.835

11
CC(C)=N C3H7N
H -1.084 1.040 1.219
H 0.641 1.355 1.213
H 0.736 0.957 -1.371
C -0.018 0.179 -1.242
C 0.067 -0.404 0.141
N 0.269 -1.635 0.403
C -0.105 0.562 1.274
H 0.365 -2.166 -0.461
H 0.127 -0.583 -2.004
H -0.008 0.045 2.224
H -0.990 0.650 -1.394

### C[Si](C)(C)[C@@H]1CO[C@H](Cc2cnoc2)CC[C@@H]1O, C13H23NO3Si

Frequencies (harmonic, cm-1): 24, 28, 36, 58, 79, 91, 126, 144, 148, 158, 170, 177, 188, 195, 206, 213, 254, 272, 286, 296, 319, 354, 379, 426, 470, 502, 566, 598, 604, 621, 648, 662, 678, 699, 704, 734, 749, 762, 785, 820, 839, 852, 858, 862, 877, 896, 897, 900, 927, 930, 947, 977, 1021, 1036, 1056, 1071, 1100, 1118, 1124, 1125, 1146, 1188, 1201, 1209, 1237, 1268, 1280, 1288, 1289, 1292, 1299, 1310, 1329, 1342, 1350, 1367, 1400, 1402, 1408, 1412, 1419, 1445, 1455, 1458, 1461, 1469, 1472, 1477, 1478, 1482, 1492, 1493, 1509, 1661, 2997, 3004, 3014, 3024, 3026, 3027, 3029, 3030, 3044, 3050, 3076, 3083, 3085, 3099, 3106, 3107, 3108, 3109, 3111, 3121, 3240, 3269, 3764
Zero-point energy: 914.9 kJ/mol
Entropy at 298.15 K (vibrations below 60 cm^-1 counted as 60): 611.1 J/(mol K)
Rotational constants (GHz): 0.836, 0.164, 0.158

41
C[Si](C)(C)[C@@H]1CO[C@H](Cc2cnoc2)CC[C@@H]1O C13H23NO3Si
H 0.136 -1.482 -1.735
H -1.045 0.263 -2.903
H 0.805 1.322 1.315
H 1.719 0.354 3.636
C -0.790 2.670 -1.708
H -0.285 -2.501 4.449
H -1.392 -2.505 3.067
O -2.149 -1.179 0.712
Si 0.833 -1.634 2.427
H -1.557 -1.934 -1.833
H -2.304 0.350 -1.684
C -0.106 0.725 1.199
C -0.608 -1.939 3.570
H -1.870 2.819 -1.743
H 2.413 -3.109 1.205
O 0.072 3.069 -5.265
C -0.881 -1.464 0.140
H -1.053 -1.005 3.917
H 0.575 1.123 -1.111
C -0.864 -1.228 -1.373
H -0.752 -2.539 0.285
H 2.529 -1.120 4.157
C 1.174 2.888 -3.433
N 1.350 3.024 -4.721
H -0.386 3.422 -1.030
H -0.664 0.789 2.133
H -2.284 -0.230 0.609
H 1.994 -3.786 2.777
O -0.968 1.347 0.247
C -0.821 2.955 -4.269
H 0.864 -3.921 1.436
C 0.260 -0.721 0.871
C -0.508 1.297 -1.101
H 2.966 -0.374 2.621
C 1.593 -3.261 1.908
H 1.126 -0.720 0.199
C -0.203 2.836 -3.069
H -1.856 2.980 -4.561
C 2.130 -0.595 3.287
C -1.233 0.179 -1.831
H 2.042 2.837 -2.796

### C[Si](C)(C)[C@@H]1CO[C@H](Cc2cnoc2)CC[C@H]1O, C13H23NO3Si

Frequencies (harmonic, cm-1): 25, 34, 42, 54, 77, 107, 118, 140, 142, 157, 181, 184, 201, 210, 216, 222, 234, 268, 271, 287, 300, 322, 341, 411, 427, 450, 480, 568, 578, 621, 636, 662, 682, 695, 701, 722, 733, 765, 782, 823, 851, 858, 862, 864, 872, 896, 898, 908, 918, 931, 979, 1017, 1030, 1052, 1070, 1081, 1091, 1117, 1125, 1140, 1144, 1173, 1196, 1224, 1243, 1261, 1265, 1283, 1283, 1285, 1294, 1296, 1322, 1341, 1348, 1365, 1395, 1400, 1409, 1414, 1424, 1433, 1456, 1462, 1465, 1468, 1472, 1474, 1476, 1481, 1487, 1493, 1507, 1653, 2995, 3002, 3007, 3012, 3014, 3024, 3028, 3029, 3031, 3049, 3060, 3071, 3081, 3099, 3101, 3103, 3104, 3110, 3128, 3142, 3239, 3280, 3832
Zero-point energy: 913.1 kJ/mol
Entropy at 298.15 K (vibrations below 60 cm^-1 counted as 60): 614.1 J/(mol K)
Rotational constants (GHz): 0.620, 0.208, 0.173

41
C[Si](C)(C)[C@@H]1CO[C@H](Cc2cnoc2)CC[C@H]1O C13H23NO3Si
H -1.151 1.202 -3.829
H -2.177 -1.189 -2.139
H -1.055 0.610 1.388
H 0.269 0.585 -1.854
H 0.220 1.432 0.484
C 2.678 -1.999 2.276
H -2.251 3.351 -0.591
N -0.117 4.846 -2.472
Si 1.164 -0.912 2.278
H -2.548 1.246 -2.764
C -0.812 0.398 -1.867
H 2.422 1.233 2.152
H -0.184 -3.870 0.293
H -0.888 -1.170 -3.336
C -1.131 2.811 -2.443
H 0.726 -2.078 -1.787
C -0.427 0.548 0.498
O -1.356 0.622 -0.575
O -0.979 4.761 -1.385
C -0.141 -1.549 3.453
C -0.324 -2.083 -1.483
C -1.469 1.403 -2.805
C -0.346 -1.937 0.038
H -1.381 -1.865 0.392
H 0.859 1.490 2.927
H 2.426 -3.022 2.005
H -0.720 -3.070 -1.740
C -1.103 -1.037 -2.273
C -1.560 3.551 -1.391
H 2.173 0.731 3.820
H 0.369 3.526 -3.971
H 3.145 -2.000 3.263
H 0.246 -1.567 4.473
H -1.029 -0.914 3.453
H -0.444 -2.560 3.185
C 1.696 0.796 2.840
O 0.275 -3.091 0.614
H 1.292 -0.580 -0.137
C 0.433 -0.716 0.530
H 3.416 -1.631 1.562
C -0.217 3.694 -3.082